Relaxed molecules, calculated positions (nm). Atoms in no particular order

33
C15H16O2
O 0.3713 0.2323 0.1305
C -0.1618 -0.0175 0.0177
H 0.0355 -0.1645 0.1474
C -0.0433 0.0352 0.0964
H -0.5687 -0.2198 -0.1465
H -0.0544 -0.0266 -0.1677
C -0.2566 -0.0940 -0.1914
H 0.2731 0.0543 -0.1010
H 0.6502 -0.0065 0.1220
C 0.0079 0.1637 0.0381
C -0.4966 -0.1689 -0.2102
C 0.5804 0.0752 0.1364
C 0.1893 -0.0519 0.0620
H -0.2960 -0.0218 0.1846
C -0.1493 -0.0446 -0.1187
H 0.5597 0.0900 0.2420
H -0.0796 0.0557 0.1978
C 0.3615 0.1265 0.0742
H -0.2448 -0.1146 -0.2969
H 0.1624 0.2788 -0.0434
C 0.0645 -0.0690 0.1052
C -0.3799 -0.1181 -0.1303
H 0.2612 -0.1324 0.0699
C -0.2843 -0.0417 0.0789
H -0.0636 0.2448 0.0304
C 0.2383 0.0764 0.0006
C 0.1328 0.1825 -0.0042
C -0.3919 -0.0916 0.0058
O 0.4609 0.0364 0.0675
H 0.6198 0.1674 0.0946
H -0.5483 -0.0867 -0.2599
H -0.4639 -0.2385 -0.2873
H -0.4863 -0.1101 0.0556

SMILES: COC(=O)[C@@H]1C=C[C@@H](c2ccc(C)cc2)C=C1


26
C9H12NO3P
C -0.2155 0.0702 -0.0513
C 0.1327 -0.1888 0.1878
H 0.1113 -0.2151 0.2913
C -0.3553 0.0213 -0.0356
C -0.0085 0.0068 -0.1395
C 0.0473 0.0434 -0.2609
H 0.3680 0.0490 -0.1557
H 0.1202 -0.2773 0.1256
H -0.3515 -0.0586 0.0382
O -0.1263 -0.1100 0.1386
C 0.0742 -0.0146 -0.0292
H -0.4183 0.1021 0.0001
O -0.1447 -0.0132 -0.1341
H -0.3928 -0.0191 -0.1293
H -0.0169 0.1611 0.2032
H 0.2344 -0.1515 0.1784
N 0.2072 0.0014 -0.0373
H -0.0172 0.0594 -0.3461
H 0.2325 0.0869 -0.3612
P 0.0142 -0.0642 0.1363
O -0.1667 0.1675 -0.0012
C 0.1848 0.0585 -0.2686
C 0.2604 0.0372 -0.1539
H 0.1523 0.1103 0.2269
C 0.0481 0.0806 0.2369
H 0.0258 0.0570 0.3408

SMILES: CC(=O)Oc1cccnc1P(C)(C)=O